Effects of one substituent (computed, gas phase, 298.15 K, machine-learned potential, ±0.02 eV)

Deprotonation enthalpy

{"substituent": "dimethylamino", "molecule": "CN(C)CCS(C)=O", "product": "CN(C)C[CH-]S(C)=O", "deprotonation_enthalpy_ev": 16.165}
{"substituent": "silyl", "molecule": "CS(=O)CC[SiH3]", "product": "CS(=O)[CH-]C[SiH3]", "deprotonation_enthalpy_ev": 16.152}
{"substituent": "ethyl", "molecule": "CCCCS(C)=O", "product": "CCC[CH-]S(C)=O", "deprotonation_enthalpy_ev": 16.353}
{"substituent": "formyl", "molecule": "CS(=O)CCC=O", "product": "CS(=O)[CH-]CC=O", "deprotonation_enthalpy_ev": 15.892}
{"substituent": "H", "molecule": "CCS(C)=O", "product": "C[CH-]S(C)=O", "deprotonation_enthalpy_ev": 16.461}
{"substituent": "propynyl", "molecule": "CC#CCCS(C)=O", "product": "CC#CC[CH-]S(C)=O", "deprotonation_enthalpy_ev": 16.280}
{"substituent": "2-hydroxyethyl", "molecule": "CS(=O)CCCCO", "product": "CS(=O)[CH-]CCCO", "deprotonation_enthalpy_ev": 16.001}
{"substituent": "chloromethyl", "molecule": "CS(=O)CCCCl", "product": "CS(=O)[CH-]CCCl", "deprotonation_enthalpy_ev": 15.949}
{"substituent": "methoxymethyl", "molecule": "COCCCS(C)=O", "product": "COCC[CH-]S(C)=O", "deprotonation_enthalpy_ev": 16.263}
{"substituent": "carboxy", "molecule": "CS(=O)CCC(=O)O", "product": "CS(=O)[CH-]CC(=O)O", "deprotonation_enthalpy_ev": 15.664}
{"substituent": "vinyl", "molecule": "C=CCCS(C)=O", "product": "C=CC[CH-]S(C)=O", "deprotonation_enthalpy_ev": 16.224}
{"substituent": "4-methoxyphenyl", "molecule": "COc1ccc(CCS(C)=O)cc1", "product": "COc1ccc(C[CH-]S(C)=O)cc1", "deprotonation_enthalpy_ev": 16.236}

Proton affinity

{"substituent": "methylthio", "molecule": "COCOC(=O)C(N)SC", "product": "COCOC(=[OH+])C(N)SC", "proton_affinity_ev": 9.066}
{"substituent": "nitro", "molecule": "COCOC(=O)C(N)[N+](=O)[O-]", "product": "COCOC(=[OH+])C(N)[N+](=O)[O-]", "proton_affinity_ev": 8.450}
{"substituent": "mercapto", "molecule": "COCOC(=O)C(N)S", "product": "COCOC(=[OH+])C(N)S", "proton_affinity_ev": 9.000}
{"substituent": "tert-butyl", "molecule": "COCOC(=O)C(N)C(C)(C)C", "product": "COCOC(=[OH+])C(N)C(C)(C)C", "proton_affinity_ev": 8.881}
{"substituent": "cyano", "molecule": "COCOC(=O)C(N)C#N", "product": "COCOC(=[OH+])C(N)C#N", "proton_affinity_ev": 8.613}
{"substituent": "aminomethyl", "molecule": "COCOC(=O)C(N)CN", "product": "COCOC(=[OH+])C(N)CN", "proton_affinity_ev": 8.892}
{"substituent": "isopropyl", "molecule": "COCOC(=O)C(N)C(C)C", "product": "COCOC(=[OH+])C(N)C(C)C", "proton_affinity_ev": 9.307}
{"substituent": "formyl", "molecule": "COCOC(=O)C(N)C=O", "product": "COCOC(=[OH+])C(N)C=O", "proton_affinity_ev": 8.970}
{"substituent": "hydroxymethyl", "molecule": "COCOC(=O)C(N)CO", "product": "COCOC(=[OH+])C(N)CO", "proton_affinity_ev": 9.258}
{"substituent": "chloro", "molecule": "COCOC(=O)C(N)Cl", "product": "COCOC(=[OH+])C(N)Cl", "proton_affinity_ev": 8.694}
{"substituent": "fluoro", "molecule": "COCOC(=O)C(N)F", "product": "COCOC(=[OH+])C(N)F", "proton_affinity_ev": 8.646}
{"substituent": "benzyl", "molecule": "COCOC(=O)C(N)Cc1ccccc1", "product": "COCOC(=[OH+])C(N)Cc1ccccc1", "proton_affinity_ev": 9.326}